# Computed enthalpies of isomers (gas phase, 298.15 K)

## C14H12O4 (±3 kJ/mol)

isomer,enthalpy above the lowest of these (kJ/mol)
COC(=O)c1ccc2cccc(OC(C)=O)c2c1,3
O=C(/C=C/c1ccco1)OCOc1ccccc1,191
COC(=O)c1ccc2cccc(C(=O)O)c2c1C,0
COC(=O)c1cccc2ccc(OC(C)=O)cc12,13
COC(=O)c1ccc2cccc(C(=O)OC)c2c1,13

## C20H27NO3 (±4 kJ/mol)

isomer,enthalpy above the lowest of these (kJ/mol)
C(=C\[C@@H]1OCO[C@@H]2CCCCC[C@@H]12)/c1ccc2c(n1)CCOCC2,154
CCOc1ccc(/N=C/[C@@]23CCCC[C@@H]2C[C@H](C(=O)O)C3)c(C)c1,0
CO[C@@H]1CC[C@H]2CC[C@@]2([C@H](O)[C@@H]2c3ccncc3CC[C@H]2C=O)C1,163
O=C(Oc1ccccc1)[C@@H]1CC[C@@H]2CNCCC[C@@]23CCOC[C@@H]13,67

## C10H15NO2 (±1 kJ/mol)

isomer,enthalpy above the lowest of these (kJ/mol)
C=C[C@@H](N/C=C\C(=C)C)C(=O)OC,11
C=C[C@@H](N/C=C/C(=C)C)C(=O)OC,0

## C10H10BrF2N3O5S (±1.3 kJ/mol)

isomer,enthalpy above the lowest of these (kJ/mol)
COC(=O)[C@@H](OC(=O)c1nnc(Br)s1)[C@@H](N)[C@H](C=O)C(F)F,2
COC(=O)[C@@H](OC(=O)c1nnc(Br)s1)[C@@H](N)[C@@H](C=O)C(F)F,3
COC(=O)[C@@H](OC(=O)c1nnc(Br)s1)[C@H](N)[C@@H](C=O)C(F)F,0
COC(=O)[C@@H](OC(=O)c1nnc(Br)s1)[C@H](N)[C@H](C=O)C(F)F,5

## C5H5N3O4S (±2 kJ/mol)

isomer,enthalpy above the lowest of these (kJ/mol)
Nc1csc([N+](=O)[O-])c1C(=O)NO,491
NS(=O)(=O)c1cccnc1[N+](=O)[O-],408
CC(=O)Nc1nsc(OC(=O)O)n1,0
NS(=O)(=O)c1cc([N+](=O)[O-])ccn1,400
CS(=O)(=O)c1ncnnc1C(=O)O,260
CS(=O)(=O)c1cnc([N+](=O)[O-])nc1,454

## C17H26O (±3 kJ/mol)

isomer,enthalpy above the lowest of these (kJ/mol)
COc1ccc([C@H]2CC[C@H](C(C)(C)C)CC2)cc1,0
C#C[C@@H]1CC[C@@H]2[C@H](C1)C[C@H]2C[C@H]1CCCOCC1,264
CC[C@@H]1C[C@H](OC)CCC[C@H]1Cc1ccccc1,43
C=CCC(C)(C)c1c(CC)cccc1CCCO,131

## C7H8OS (±0.8 kJ/mol)

isomer,enthalpy above the lowest of these (kJ/mol)
C/C(S)=C/c1ccco1,0
C/C(S)=C\c1ccco1,5

## C13H23N3O5S (±1.3 kJ/mol)

isomer,enthalpy above the lowest of these (kJ/mol)
CCN1[C@@H](C(C)C)N[C@@](NO)(C(=O)OC)[C@H]2SC[C@]21C(=O)O,0
CCN1[C@@H](C(C)C)N[C@](NO)(C(=O)OC)[C@@H]2SC[C@]21C(=O)O,55
CCN1[C@@H](C(C)C)N[C@@](NO)(C(=O)OC)[C@@H]2SC[C@]21C(=O)O,36
CCN1[C@@H](C(C)C)N[C@@](NO)(C(=O)OC)[C@@H]2SC[C@@]21C(=O)O,3